**Calculated bond dissociation enthalpies (isolated molecules, 298.15 K, some bonds left out, from a machine-learned potential, ±0.5 kcal/mol)**

COC(C)=NCC(=O)O

| bond | radicals formed | bond dissociation enthalpy (kcal/mol) |
| --- | --- | --- |
| C-O | [CH3] + CC([O])=NCC(=O)O | 75.7 |
| C-N | COC(C)=[N] + [CH2]C(=O)O | 76.8 |
| C-C | [CH2]N=C(C)OC + O=[C]O | 82.4 |
| C-H | COC(C)=N[CH]C(=O)O + [H] | 84.2 |
| C-H | [CH2]C(=NCC(=O)O)OC + [H] | 96.2 |
| C-C | CO[C]=NCC(=O)O + [CH3] | 97.7 |
| C-O | C[O] + C[C]=NCC(=O)O | 99.4 |
| C-H | [CH2]OC(C)=NCC(=O)O + [H] | 100.1 |
| C-O | COC(C)=NC[C]=O + [OH] | 110.0 |
| O-H | COC(C)=NCC([O])=O + [H] | 111.2 |

OCc1ccc(O)s1

| bond | radicals formed | bond dissociation enthalpy (kcal/mol) |
| --- | --- | --- |
| O-H | [O]c1ccc(CO)s1 + [H] | 70.5 |
| C-O | [OH] + [CH2]c1ccc(O)s1 | 78.2 |
| C-H | O[CH]c1ccc(O)s1 + [H] | 82.4 |
| C-C | [CH2]O + Oc1cc[c]s1 | 104.8 |
| O-H | [O]Cc1ccc(O)s1 + [H] | 106.5 |
| C-O | OCc1cc[c]s1 + [OH] | 110.6 |
| C-H | OCc1[c]cc(O)s1 + [H] | 115.1 |
| C-H | OCc1c[c]c(O)s1 + [H] | 116.4 |

CC(N)C(=O)OCN

| bond | radicals formed | bond dissociation enthalpy (kcal/mol) |
| --- | --- | --- |
| C-C | [CH3] + N[CH]C(=O)OCN | 70.0 |
| C-H | C[C](N)C(=O)OCN + [H] | 79.6 |
| C-N | C[CH]C(=O)OCN + [NH2] | 80.3 |
| C-C | C[CH]N + NCO[C]=O | 85.4 |
| C-N | [CH2]OC(=O)C(C)N + [NH2] | 91.0 |
| C-H | CC(N)C(=O)O[CH]N + [H] | 96.9 |
| C-O | CC(N)[C]=O + NC[O] | 98.9 |
| N-H | CC([NH])C(=O)OCN + [H] | 101.6 |
| C-H | [CH2]C(N)C(=O)OCN + [H] | 102.8 |
| N-H | CC(N)C(=O)OC[NH] + [H] | 103.9 |